Calculated isomers (gas phase, 298.15 K)

**C6H11ClO2 (±0.8 kJ/mol)**

isomer,enthalpy above the lowest of these (kJ/mol)
COCC[C@H](Cl)[C@H]1CO1,0.0
COCC[C@H](Cl)[C@@H]1CO1,3.0

**C13H19F3N2 (±3 kJ/mol)**

isomer,enthalpy above the lowest of these (kJ/mol)
CN[C@H]1CC[C@H]2[C@H](C#N)C[C@@H](C)[C@@]2(C(F)(F)F)C1,0.0
C[C@H](CNc1ccc[nH]1)[C@@H]1CC[C@H](C(F)(F)F)C1,16.7

**C4H8O3S (±1.5 kJ/mol)**

isomer,enthalpy above the lowest of these (kJ/mol)
C/C(=C/O)S(C)(=O)=O,0.0
OC(O)(S)C[C@H]1CO1,41.4

**C11H21N3O2S2 (±1.2 kJ/mol)**

isomer,enthalpy above the lowest of these (kJ/mol)
O=S(=O)(N[C@H]1CCNC1)[C@H]1C[C@H]2SCCC[C@@H]2N1,0.0
O=S(=O)(N[C@H]1CCNC1)[C@@H]1C[C@H]2SCCC[C@H]2N1,2.5
O=S(=O)(N[C@H]1CCNC1)[C@H]1C[C@@H]2SCCC[C@H]2N1,3.1
O=S(=O)(N[C@H]1CCNC1)[C@H]1C[C@@H]2SCCC[C@@H]2N1,3.1

**C18H27N3O3 (±1.4 kJ/mol)**

isomer,enthalpy above the lowest of these (kJ/mol)
OCCc1nccnc1OCN1CC[C@H]2CCC[C@@H]3CCO[C@@]32C1,0.0
OCCc1nccnc1OCN1CC[C@H]2CCC[C@H]3CCO[C@]32C1,9.2
OCCc1nccnc1OCN1CC[C@H]2CCC[C@H]3CCO[C@@]32C1,18.6
OCCc1nccnc1OCN1CC[C@H]2CCC[C@@H]3CCO[C@]32C1,84.8

**C8H11N (±0.8 kJ/mol)**

isomer,enthalpy above the lowest of these (kJ/mol)
CC/C=C/C=C/CC#N,0.0
CC/C=C\C=C\CC#N,4.8
CC/C=C/C=C\CC#N,8.2
CC/C=C\C=C/CC#N,14.6